Isomers of C8H17NO2Si (computed, gas phase, 298.15 K, ±0.2 kcal/mol)

{"isomer": "C[Si](C)(C)[C@H]1C[C@@H](/C=N/O)CO1", "relative_enthalpy_kcal_per_mol": 0.0}
{"isomer": "C[Si](C)(C)[C@H]1C[C@@H](/C=N\\O)CO1", "relative_enthalpy_kcal_per_mol": 0.1}
{"isomer": "C[Si](C)(C)[C@H]1C[C@H](/C=N\\O)CO1", "relative_enthalpy_kcal_per_mol": 0.6}
{"isomer": "C[Si](C)(C)[C@H]1C[C@H](/C=N/O)CO1", "relative_enthalpy_kcal_per_mol": 0.8}